Reaction enthalpies from bond strengths, computed (gas phase, 298.15 K, bond dissociation enthalpies in kcal/mol, from a machine-learned potential, ±0.5 kcal/mol)

CCSCN(C)C + N → CN + CSCN(C)C
Broken: C-C in CCSCN(C)C 81.6, N-H in N 107.2
Formed: C-N in CN 84.2, C-H in CSCN(C)C 93.1
ΔH = 188.8 - 177.3 = 11.5 kcal/mol